Geometry (computed, isolated molecules, Å, at the energy minimum):

CN(C)CC(=O)/C=C\O, C6H11NO2:

20
CN(C)CC(=O)/C=C\O
H 1.508 -0.198 0.998
H 2.451 -1.240 -0.070
H -1.567 -0.702 -0.920
H 0.187 -3.001 -0.994
C -0.966 0.667 0.560
H 0.153 3.886 0.231
H 1.445 -2.233 -1.981
H -1.578 2.415 1.872
H 0.421 1.656 -0.814
C -0.376 3.016 0.599
O -1.150 3.276 1.639
H 1.237 -1.953 1.013
O -1.731 0.776 1.526
C 0.460 -2.086 -1.542
C -0.236 1.794 0.029
H -0.258 -1.939 -2.346
N 0.483 -0.915 -0.683
C -0.829 -0.683 -0.113
C 1.469 -1.089 0.373
H -1.123 -1.448 0.621

Rotational constants (GHz): 3.768, 0.835, 0.781

COC(=O)/C(O)=C/C(=O)CC=O, C7H8O5:

20
COC(=O)/C(O)=C/C(=O)CC=O
H 1.065 2.971 -0.721
C 1.250 0.821 -1.010
H 1.044 -1.436 -1.004
C -3.020 -2.557 1.679
C 0.068 0.566 -0.220
H -3.081 -3.638 1.710
H 1.689 2.429 -2.296
C 1.701 2.245 -1.218
O 3.507 3.373 -0.123
C -0.348 -0.713 -0.024
H -0.501 1.370 0.215
H -2.930 -2.143 2.679
O -2.252 -0.079 1.257
O 0.262 -1.780 -0.502
O 1.914 -0.096 -1.511
C -1.587 -0.968 0.788
H -3.894 -2.132 1.192
H 3.821 1.611 -1.048
C 3.134 2.421 -0.758
O -1.842 -2.264 0.915

Rotational constants (GHz): 2.556, 0.372, 0.339